Reaction enthalpies from bond strengths, calculated (isolated molecules, 298.15 K, bond dissociation enthalpies in kJ/mol, from a machine-learned potential, ±3 kJ/mol)

C#CCOC(=O)c1cccc([N+](=O)[O-])c1 + chlorine (ClCl) -> hydrogen chloride (Cl) + C#CCOC(=O)c1cc([N+](=O)[O-])ccc1Cl
Broken: H-C in C#CCOC(=O)c1cccc([N+](=O)[O-])c1 480.5, Cl-Cl in chlorine (ClCl) 242.0
Formed: H-Cl in hydrogen chloride (Cl) 431.1, C-Cl in C#CCOC(=O)c1cc([N+](=O)[O-])ccc1Cl 388.7
ΔH = 722.5 - 819.8 = -97.3 kJ/mol

C#Cc1cccc(C(=O)OCC#N)c1 + methane (C) -> C#Cc1cccc(C)c1 + N#CCOC=O
Broken: C-C in C#Cc1cccc(C(=O)OCC#N)c1 458.2, C-H in methane (C) 438.0
Formed: C-C in C#Cc1cccc(C)c1 432.9, C-H in N#CCOC=O 420.7
ΔH = 896.2 - 853.6 = 42.6 kJ/mol

C#Cc1cccc(C(=O)OCC(F)(F)F)c1 + chloromethane (CCl) -> methane (C) + C#Cc1ccc(Cl)c(C(=O)OCC(F)(F)F)c1
Broken: H-C in C#Cc1cccc(C(=O)OCC(F)(F)F)c1 478.6, C-Cl in chloromethane (CCl) 349.7
Formed: H-C in methane (C) 438.0, C-Cl in C#Cc1ccc(Cl)c(C(=O)OCC(F)(F)F)c1 388.7
ΔH = 828.3 - 826.7 = 1.6 kJ/mol